## Molecules in contact, calculated (isolated molecules, best geometry found, against the relaxed molecules far apart, ±0.1 kcal/mol)

pair: interaction energy (kcal/mol) | closest contact
- C[C@@H](N)CCl with hydrogen fluoride, F: -13.7 | N···H 1.65 Å